**Acidities, computed (gas phase, 298.15 K, ±2 kJ/mol)**

N#CC[SiH2]OCC1CO1:

{"ion_formed": "N#C[CH-][SiH2]OCC1CO1", "atom": "C", "deprotonation_enthalpy_kj_per_mol": 1465.8}

N#C[SiH2]OCB(O)O:

{"ion_formed": "N#C[SiH2]OCB([O-])O", "atom": "O", "deprotonation_enthalpy_kj_per_mol": 1472.8}